## Bond dissociation enthalpies of CSc1ccc(NO)c(C(=O)c2ncnn2CN)c1Br, calculated (isolated molecules, 298.15 K, ±0.7 kcal/mol)

bond: radicals formed, bond dissociation enthalpy (kcal/mol)
- C-H: CSc1ccc(NO)c(C(=O)c2n[c]nn2CN)c1Br + [H], 119.1
- C-H: CSc1c[c]c(NO)c(C(=O)c2ncnn2CN)c1Br + [H], 114.7
- C-H: CSc1[c]cc(NO)c(C(=O)c2ncnn2CN)c1Br + [H], 112.8
- N-H: CSc1ccc(NO)c(C(=O)c2ncnn2C[NH])c1Br + [H], 103.8
- C-C: CSc1ccc(NO)c([C]=O)c1Br + NCn1[c]ncn1, 102.0
- C-C: CSc1ccc(NO)[c]c1Br + NCn1ncnc1[C]=O, 100.5
- C-N: CSc1ccc(NO)c(C(=O)C2=NC=N[N]2)c1Br + [CH2]N, 95.4
- C-H: [CH2]Sc1ccc(NO)c(C(=O)c2ncnn2CN)c1Br + [H], 95.1
- C-S: C[S] + NCn1ncnc1C(=O)c1c(Br)[c]ccc1NO, 86.8
- C-N: CSc1cc[c]c(C(=O)c2ncnn2CN)c1Br + [NH]O, 86.5
- C-H: CSc1ccc(NO)c(C(=O)c2ncnn2[CH]N)c1Br + [H], 85.9
- C-N: [CH2]n1ncnc1C(=O)c1c(NO)ccc(SC)c1Br + [NH2], 85.1
- N-H: CSc1ccc([N]O)c(C(=O)c2ncnn2CN)c1Br + [H], 75.9
- O-H: CSc1ccc(N[O])c(C(=O)c2ncnn2CN)c1Br + [H], 75.0
- C-Br: CSc1[c]c(C(=O)c2ncnn2CN)c(NO)cc1 + [Br], 73.9
- C-S: [CH3] + NCn1ncnc1C(=O)c1c(NO)ccc([S])c1Br, 65.9
- N-O: CSc1ccc([NH])c(C(=O)c2ncnn2CN)c1Br + [OH], 49.1